Electron affinities of radicals (calculated, gas phase, 298.15 K, ±0.03 eV)

{"radical": "[CH2]C(=O)c1ccc(-c2ccccc2)nn1", "anion": "[CH2-]C(=O)c1ccc(-c2ccccc2)nn1", "electron_affinity_ev": 2.289}
{"radical": "CSc1cocc1C=Nc1cc(C[O])ccc1C=O", "anion": "CSc1cocc1C=Nc1cc(C[O-])ccc1C=O", "electron_affinity_ev": 2.604}